**Bond strengths of CS(=O)C(O)CC(F)(F)F (calculated, gas phase, 298.15 K, some bonds left out, machine-learned potential, ±0.02 eV)**

| bond | radicals formed | bond dissociation enthalpy (eV) |
| --- | --- | --- |
| C-S | C[S]=O + O[CH]CC(F)(F)F | 2.235 |
| C-S | [CH3] + O=[S]C(O)CC(F)(F)F | 2.477 |
| C-C | CS(=O)[CH]O + [CH2]C(F)(F)F | 3.737 |
| C-H | CS(=O)[C](O)CC(F)(F)F + [H] | 3.991 |
| C-O | CS(=O)[CH]CC(F)(F)F + [OH] | 4.129 |
| C-C | [CH2]C(O)S(C)=O + F[C](F)F | 4.276 |
| C-H | CS(=O)C(O)[CH]C(F)(F)F + [H] | 4.405 |
| C-H | [CH2]S(=O)C(O)CC(F)(F)F + [H] | 4.443 |
| C-F | CS(=O)C(O)C[C](F)F + [F] | 5.509 |